Relaxed molecules, calculated positions (Å). Atoms in the order of the SMILES, hydrogens last

22
C8H11ClN2
C -1.317 -2.093 -0.225
C -0.846 -0.950 -1.121
C 0.341 -1.385 -1.979
C -0.470 0.245 -0.287
C -1.111 1.474 -0.411
C -0.687 2.501 0.417
N 0.301 2.349 1.300
C 0.860 1.137 1.332
C 1.999 0.952 2.285
Cl 3.542 1.293 1.444
N 0.522 0.081 0.595
H -1.604 -2.952 -0.829
H -2.175 -1.796 0.379
H -0.514 -2.392 0.446
H -1.666 -0.649 -1.775
H 0.671 -0.580 -2.636
H 1.176 -1.667 -1.339
H 0.067 -2.241 -2.594
H -1.911 1.620 -1.121
H -1.151 3.478 0.377
H 1.926 1.649 3.110
H 2.048 -0.076 2.627

Bonds of each atom but hydrogen, with their lengths:
C1: C2 1.527, H12 1.089, H13 1.090, H14 1.088
C2: C1 1.527, C3 1.528, C4 1.505, H15 1.091
C3: C2 1.528, H16 1.090, H17 1.089, H18 1.089
C4: C2 1.505, C5 1.392, N11 1.337
C5: C4 1.392, C6 1.386, H19 1.080
C6: C5 1.386, N7 1.334, H20 1.082
N7: C6 1.334, C8 1.335
C8: N7 1.335, C9 1.497, N11 1.331
C9: C8 1.497, Cl10 1.790, H21 1.082, H22 1.085
Cl10: C9 1.790
N11: C4 1.337, C8 1.331

Aromatic bonds: C4:C5, C4:N11, C5:C6, C6:N7, N7:C8, C8:N11

SMILES: CC(C)c1ccnc(CCl)n1

---

30
C11H18O
C -0.186 3.433 -0.567
C -1.451 3.353 -1.380
O -2.135 4.325 -1.609
C -1.845 1.971 -1.878
C -2.555 1.241 -0.773
C -2.031 0.283 0.009
C -0.684 -0.256 -0.072
C -0.233 -1.197 0.770
C 1.136 -1.821 0.788
C 1.756 -1.580 2.167
C 2.052 -1.249 -0.287
C 0.979 -3.330 0.571
H -0.170 2.648 0.190
H -0.100 4.411 -0.103
H 0.669 3.267 -1.226
H -0.957 1.429 -2.200
H -2.511 2.104 -2.729
H -3.571 1.563 -0.581
H -2.661 -0.137 0.785
H -0.025 0.129 -0.840
H -0.913 -1.565 1.535
H 1.889 -0.514 2.352
H 2.731 -2.066 2.236
H 1.120 -1.985 2.955
H 3.029 -1.729 -0.232
H 1.648 -1.420 -1.285
H 2.198 -0.177 -0.153
H 1.948 -3.826 0.642
H 0.320 -3.765 1.325
H 0.555 -3.539 -0.410

Bonds of each atom but hydrogen, with their lengths:
C1: C2 1.506, H13 1.091, H14 1.086, H15 1.092
C2: C1 1.506, O3 1.210, C4 1.521
O3: C2 1.210
C4: C2 1.521, C5 1.503, H16 1.089, H17 1.089
C5: C4 1.503, C6 1.343, H18 1.083
C6: C5 1.343, C7 1.453, H19 1.084
C7: C6 1.453, C8 1.341, H20 1.083
C8: C7 1.341, C9 1.505, H21 1.088
C9: C8 1.505, C10 1.531, C11 1.524, C12 1.533
C10: C9 1.531, H22 1.090, H23 1.092, H24 1.091
C11: C9 1.524, H25 1.090, H26 1.090, H27 1.090
C12: C9 1.533, H28 1.091, H29 1.092, H30 1.089

Double bonds: C2=O3, C5=C6, C7=C8

SMILES: CC(=O)C/C=C\C=C\C(C)(C)C